Calculated bond dissociation enthalpies (isolated molecules, 298.15 K, some bonds left out, from a machine-learned potential, ±0.4 kcal/mol)

COCC(C)=NO

bond: radicals formed | bond dissociation enthalpy (kcal/mol)
C-O: [CH3] + CC(C[O])=NO | 84.2
C-O: C[O] + [CH2]C(C)=NO | 71.7
C-C: [CH2]OC + C[C]=NO | 92.4
C-C: COC[C]=NO + [CH3] | 99.2
N-O: COCC(C)=[N] + [OH] | 62.2
C-H: [CH2]OCC(C)=NO + [H] | 96.4
C-H: CO[CH]C(C)=NO + [H] | 82.8
C-H: [CH2]C(COC)=NO + [H] | 89.4

COCC(CCF)=NO

C-O: [CH3] + [O]CC(CCF)=NO | 83.9
C-O: C[O] + [CH2]C(CCF)=NO | 72.2
C-C: [CH2]OC + ON=[C]CCF | 92.9
C-C: COC[C]=NO + [CH2]CF | 99.0
C-C: [CH2]C(COC)=NO + [CH2]F | 79.2
C-F: [CH2]CC(COC)=NO + [F] | 113.4
N-O: COCC(=[N])CCF + [OH] | 63.0
C-H: [CH2]OCC(CCF)=NO + [H] | 96.2
C-H: CO[CH]C(CCF)=NO + [H] | 82.6
C-H: COCC([CH]CF)=NO + [H] | 88.4
C-H: COCC(C[CH]F)=NO + [H] | 100.0
O-H: COCC(CCF)=N[O] + [H] | 85.0

COCCC(=NO)SC

C-O: [CH3] + CSC(CC[O])=NO | 83.5
C-O: C[O] + [CH2]CC(=NO)SC | 86.2
C-C: [CH2]OC + [CH2]C(=NO)SC | 76.8
C-C: [CH2]COC + CS[C]=NO | 95.8
N-O: COCCC(=[N])SC + [OH] | 60.3
C-S: COCC[C]=NO + C[S] | 80.8
C-S: COCCC([S])=NO + [CH3] | 68.9
C-H: [CH2]OCCC(=NO)SC + [H] | 96.4
C-H: CO[CH]CC(=NO)SC + [H] | 95.2
C-H: COC[CH]C(=NO)SC + [H] | 91.4
O-H: COCCC(=N[O])SC + [H] | 85.6
C-H: [CH2]SC(CCOC)=NO + [H] | 95.5

CSCC(Br)=NO

C-S: [CH3] + ON=C(Br)C[S] | 75.2
C-S: C[S] + [CH2]C(Br)=NO | 61.4
C-C: [CH2]SC + ON=[C]Br | 92.1
C-Br: CSC[C]=NO + [Br] | 76.0
N-O: CSCC(=[N])Br + [OH] | 61.0
C-H: [CH2]SCC(Br)=NO + [H] | 94.4
C-H: CS[CH]C(Br)=NO + [H] | 83.7
O-H: CSCC(Br)=N[O] + [H] | 86.7

CSCC(O)=NO

C-S: [CH3] + ON=C(O)C[S] | 74.9
C-S: C[S] + [CH2]C(O)=NO | 62.5
C-C: [CH2]SC + O[C]=NO | 99.4
C-O: CSC[C]=NO + [OH] | 112.5
N-O: CSCC(=[N])O + [OH] | 67.0
C-H: [CH2]SCC(O)=NO + [H] | 94.2
C-H: CS[CH]C(O)=NO + [H] | 86.7
O-H: CSCC([O])=NO + [H] | 84.1
O-H: CSCC(O)=N[O] + [H] | 90.8

CSCC=NO

C-S: [CH3] + ON=CC[S] | 75.3
C-S: C[S] + [CH2]C=NO | 59.1
C-C: [CH2]SC + [CH]=NO | 89.9
N-O: CSCC=[N] + [OH] | 61.8
C-H: [CH2]SCC=NO + [H] | 94.3
C-H: CS[CH]C=NO + [H] | 82.9
C-H: CSC[C]=NO + [H] | 105.5
O-H: CSCC=N[O] + [H] | 84.3

N#CCC(C=O)=NO

C-C: [C]#N + [CH2]C(C=O)=NO | 105.0
C-C: [CH2]C#N + O=C[C]=NO | 90.5
C-C: N#CC[C]=NO + [CH]=O | 92.0
N-O: [N]=C(C=O)CC#N + [OH] | 66.1
C-H: N#C[CH]C(C=O)=NO + [H] | 85.6
C-H: N#CCC([C]=O)=NO + [H] | 93.8
O-H: N#CCC(C=O)=N[O] + [H] | 84.3

N#CCCC=NO

C-C: [C]#N + [CH2]CC=NO | 121.1
C-C: [CH2]C#N + [CH2]C=NO | 68.7
C-C: [CH2]CC#N + [CH]=NO | 98.0
N-O: [N]=CCCC#N + [OH] | 62.3
C-H: N#C[CH]CC=NO + [H] | 94.1
C-H: N#CC[CH]C=NO + [H] | 86.5
C-H: N#CCC[C]=NO + [H] | 104.8
O-H: N#CCCC=N[O] + [H] | 85.2